A distorted molecule: calculated positions (Å) and forces (meV/Å, ±9); atoms in the order of the SMILES, hydrogens last

# CC(=O)N/C=C/OCO

Energy above the relaxed shape: 1729 meV

18
positions, forces
C 3.191 0.194 1.291 -483 2680 52
C 2.020 -0.150 0.339 5162 1550 1145
O 2.235 -0.547 -0.776 -317 -1054 -1023
N 0.906 0.278 0.818 -4925 -1311 -2915
C -0.266 -0.007 0.007 423 2696 5191
C -1.434 0.354 0.483 -2117 146 -56
O -2.652 0.309 -0.145 342 -379 -1823
C -2.587 0.026 -1.538 -4500 -2626 633
O -2.256 -1.375 -1.782 5780 6550 -1858
H 3.641 -0.657 1.620 1322 -2634 638
H 2.905 0.714 2.264 46 -326 -1410
H 3.992 0.796 0.776 -1075 -528 349
H 0.761 0.665 1.684 90 786 2096
H -0.136 -0.421 -0.869 976 -1985 -4235
H -1.736 0.722 1.429 1000 404 1181
H -3.673 0.283 -1.938 2094 -760 896
H -1.949 0.639 -2.066 1943 938 -774
H -2.897 -1.909 -1.578 -5763 -4148 1913

Bond to hydrogen, length, relaxed length, force on H away from its neighbour:
C1–H10 1.017 1.087 2994
C1–H11 1.140 1.087 -1364
C1–H12 1.127 1.087 -1206
N4–H13 0.960 1.003 2195
C5–H14 0.978 1.078 4765
C6–H15 1.059 1.082 910
C8–H16 1.186 1.088 -2385
C8–H17 1.030 1.090 2158
O9–H18 0.859 0.959 7335